Torsional energies of C[Si](C)(C)c1ccn[nH]1, calculated (isolated molecules, the rest relaxed at each angle, atoms numbered as in the SMILES, hydrogens last, from a machine-learned potential, ±0.4 kJ/mol)

C1-Si2-C5-C6 angle (degrees)	torsional energy (kJ/mol)
-150	0
-120	1
-90	0
-60	0
-30	0
0	1
30	0
60	0
90	0
120	1
150	0
180	0